**Conformers of O=C(c1ccncn1)[C@@H]([C@H]1C[C@@H]1CCc1nncs1)C(F)(F)F (calculated, gas phase, atoms numbered as in the SMILES, hydrogens last, machine-learned potential, ±0.1 kcal/mol)**

| conformer | shape | energy above the lowest (kcal/mol) |
| --- | --- | --- |
| 1 | O1-C2-C3-C4 -4°; O1-C2-C9-C10 -46°; C2-C9-C10-C11 -158°; C11-C12-C13-C14 -145°; C12-C13-C14-C15 -57° | 0.00 |
| 2 | O1-C2-C3-C4 13°; O1-C2-C9-C10 100°; C2-C9-C10-C11 -149°; C11-C12-C13-C14 -160°; C12-C13-C14-C15 77° | 3.54 |
| 3 | O1-C2-C3-C4 6°; O1-C2-C9-C10 -86°; C2-C9-C10-C11 -157°; C11-C12-C13-C14 81°; C12-C13-C14-C15 -179° | 4.36 |
| 4 | O1-C2-C3-C4 0°; O1-C2-C9-C10 -80°; C2-C9-C10-C11 -24°; C11-C12-C13-C14 88°; C12-C13-C14-C15 -61° | 4.66 |
| 5 | O1-C2-C3-C4 0°; O1-C2-C9-C10 -81°; C2-C9-C10-C11 -22°; C11-C12-C13-C14 -151°; C12-C13-C14-C15 180° | 4.96 |